# Calculated geometry (isolated molecules, Å, at the energy minimum)

## FC(F)(F)c1ccc(C[P@@H]C2CCC2)cc1, C12H14F3P

30
C12H14F3P
F 3.327 1.290 3.034
C 2.963 2.304 2.240
F 2.370 3.221 3.012
F 4.096 2.859 1.782
C 2.075 1.850 1.123
C 1.124 2.718 0.595
C 0.335 2.308 -0.470
C 0.485 1.037 -1.028
C -0.398 0.588 -2.150
P -2.081 -0.031 -1.646
C -1.630 -1.241 -0.343
C -1.072 -2.607 -0.818
C -1.894 -3.279 0.302
C -2.782 -2.017 0.345
C 1.450 0.184 -0.491
C 2.241 0.583 0.579
H 0.999 3.703 1.019
H -0.411 2.981 -0.872
H 0.074 -0.222 -2.710
H -0.571 1.402 -2.856
H -2.401 1.056 -0.796
H -0.969 -0.805 0.407
H 0.008 -2.740 -0.814
H -1.461 -2.867 -1.804
H -2.372 -4.230 0.078
H -1.308 -3.379 1.214
H -3.641 -2.116 -0.320
H -3.118 -1.655 1.313
H 1.582 -0.803 -0.915
H 2.981 -0.090 0.990

Rotational constants (GHz): 0.906, 0.214, 0.195

## O=C[N+](=O)[O-], CHNO3

6
CHNO3
O 1.223 -1.054 0.606
C 0.139 -0.705 0.313
N -0.107 0.678 -0.298
O 0.847 1.399 -0.487
O -1.284 0.910 -0.537
H -0.818 -1.228 0.403

Rotational constants (GHz): 12.119, 4.744, 3.410

## CSC[C@@H](CF)OC(C)=O, C6H11FO2S

21
C6H11FO2S
C -1.797 -2.020 -1.448
S -0.391 -1.385 -2.381
C -0.028 0.077 -1.391
C 0.727 -0.255 -0.112
C 2.167 -0.623 -0.354
F 2.812 0.381 -1.056
O 0.732 0.892 0.757
C -0.383 1.065 1.493
C -0.279 2.298 2.337
O -1.325 0.313 1.460
H -1.525 -2.259 -0.423
H -2.123 -2.927 -1.950
H -2.608 -1.296 -1.448
H -0.966 0.572 -1.145
H 0.569 0.745 -2.008
H 0.241 -1.081 0.407
H 2.215 -1.536 -0.946
H 2.688 -0.757 0.593
H 0.570 2.208 3.012
H -0.101 3.161 1.699
H -1.194 2.429 2.902

Rotational constants (GHz): 1.350, 0.789, 0.543

## C=C(CF)CO/C=C/c1ccc(OC)cc1, C13H15FO2

31
C13H15FO2
C -1.703 5.220 0.225
C -1.117 4.321 1.014
C -0.567 4.694 2.352
F -1.192 3.935 3.340
C -0.976 2.887 0.615
O 0.411 2.575 0.612
C 0.735 1.303 0.275
C -0.103 0.308 -0.045
C 0.341 -1.040 -0.417
C 1.632 -1.319 -0.889
C 2.015 -2.606 -1.215
C 1.110 -3.663 -1.092
O 1.581 -4.890 -1.447
C 0.680 -5.973 -1.333
C -0.180 -3.411 -0.643
C -0.548 -2.107 -0.313
H -1.832 6.245 0.543
H -2.066 4.952 -0.758
H 0.498 4.476 2.410
H -0.747 5.744 2.572
H -1.489 2.242 1.333
H -1.399 2.719 -0.378
H 1.807 1.173 0.295
H -1.172 0.464 -0.009
H 2.342 -0.515 -1.026
H 3.008 -2.817 -1.585
H 0.352 -6.106 -0.301
H 1.227 -6.853 -1.655
H -0.191 -5.831 -1.974
H -0.904 -4.205 -0.545
H -1.554 -1.924 0.040

Rotational constants (GHz): 1.882, 0.147, 0.145